Enthalpies of isomers, computed (isolated molecules, 298.15 K)

**C4H3N3O2S (±0.5 kcal/mol)**

| isomer | relative enthalpy (kcal/mol) |
| --- | --- |
| O=[N+]([O-])c1ncc(S)cn1 | 6.6 |
| O=[N+]([O-])c1nccc(S)n1 | 2.0 |
| O=[N+]([O-])c1cnc(S)nc1 | 0.0 |

**C9H7N7O (±0.7 kcal/mol)**

| isomer | relative enthalpy (kcal/mol) |
| --- | --- |
| c1cc2cnncc2nc1NCc1nnon1 | 69.2 |
| c1cc(/N=N/[C@H]2Cc3nccnc3O2)nnn1 | 81.0 |
| O=C(Nc1ncn[nH]1)c1ccc2[nH]nnc2c1 | 0.0 |
| c1cc(COc2ncc3nn[nH]c3n2)ncn1 | 20.3 |

**C8H7ClN2O2 (±0.2 kcal/mol)**

| isomer | relative enthalpy (kcal/mol) |
| --- | --- |
| C/C=C/c1nccc(Cl)c1[N+](=O)[O-] | 0.0 |
| C/C=C\c1nccc(Cl)c1[N+](=O)[O-] | 2.9 |